Computed electron affinities of radicals (isolated molecules, 298.15 K, ±2 kJ/mol):

radical	anion	electron affinity (kJ/mol)
O=C1[CH]CCN1Br	O=C1[CH-]CCN1Br	190.5
[C]#CCCC(O)(C#N)OC(C)=O	[C-]#CCCC(O)(C#N)OC(C)=O	303.8
C#CCCC(O)(C#N)OC([CH2])=O	C#CCCC(O)(C#N)OC([CH2-])=O	268.2
[CH2]C(=O)C(CCC(=O)O)CS(C)(=O)=O	[CH2-]C(=O)C(CCC(=O)O)CS(C)(=O)=O	298.3
CC(=O)[C](CCC(=O)O)CS(C)(=O)=O	CC(=O)[C-](CCC(=O)O)CS(C)(=O)=O	250.2
CC(=O)C(C[CH]C(=O)O)CS(C)(=O)=O	CC(=O)C(C[CH-]C(=O)O)CS(C)(=O)=O	232.0
CC(=O)C(CCC([O])=O)CS(C)(=O)=O	CC(=O)C(CCC(=O)[O-])CS(C)(=O)=O	394.0
CC(=O)C([CH]S(C)(=O)=O)CCC(=O)O	CC(=O)C([CH-]S(C)(=O)=O)CCC(=O)O	239.7
[CH2]S(=O)(=O)CC(CCC(=O)O)C(C)=O	[CH2-]S(=O)(=O)CC(CCC(=O)O)C(C)=O	245.3
[CH2]C(=O)OCC(=N)OCc1ccc([N+](=O)[O-])cc1	[CH2-]C(=O)OCC(=N)OCc1ccc([N+](=O)[O-])cc1	240.9
[C]#Cc1cnns1	[C-]#Cc1cnns1	378.0
[C]#Cc1ncccc1C(=O)O	[C-]#Cc1ncccc1C(=O)O	415.6
C#Cc1ncccc1C([O])=O	C#Cc1ncccc1C(=O)[O-]	364.1